Proton affinities of COCC(O)OC(C)=O, computed (isolated molecules, 298.15 K, ±2 kJ/mol):

ion formed,atom,proton affinity (kJ/mol)
COCC(O)OC(C)=[OH+],O,870.6
COCC([OH2+])OC(C)=O,O,815.9
COCC(O)[OH+]C(C)=O,O,785.8